Computed acidities (isolated molecules, 298.15 K, machine-learned potential, ±0.5 kcal/mol)

N#CCC(N)CC(N)=O:

ion formed           atom  deprotonation enthalpy (kcal/mol)
N#CCC(N)CC([NH-])=O  N     349.9
N#CCC(N)[CH-]C(N)=O  C     360.5
N#C[CH-]C(N)CC(N)=O  C     363.1

N#CCC(N)CCl:

ion formed       atom  deprotonation enthalpy (kcal/mol)
N#C[CH-]C(N)CCl  C     361.8
N#CCC([NH-])CCl  N     372.4

NC(=O)CC(N)CC=O:

ion formed           atom  deprotonation enthalpy (kcal/mol)
NC(=O)CC(N)[CH-]C=O  C     346.8
[NH-]C(=O)CC(N)CC=O  N     354.5
NC(=O)[CH-]C(N)CC=O  C     365.2

NC(=O)CC(N)CCO:

ion formed          atom  deprotonation enthalpy (kcal/mol)
[NH-]C(=O)CC(N)CCO  N     350.9
NC(=O)[CH-]C(N)CCO  C     361.7